**Conformers, calculated (isolated molecules, atoms numbered as in the SMILES, hydrogens last, from a machine-learned potential, ±0.1 kcal/mol)**

**CN(Cc1ccco1)C(=O)C[C@@H]1CO1**

conformer: shape, ΔE (kcal/mol)
1: C1-N2-C3-C4 -83°; N2-C3-C4-C5 -90°; C1-N2-C9-O10 166°; N2-C9-C11-C12 89°; C9-C11-C12-C13 25°, 0.00
2: C1-N2-C3-C4 83°; N2-C3-C4-C5 90°; C1-N2-C9-O10 -168°; N2-C9-C11-C12 -91°; C9-C11-C12-C13 158°, 0.61
3: C1-N2-C3-C4 -77°; N2-C3-C4-C5 -92°; C1-N2-C9-O10 171°; N2-C9-C11-C12 -83°; C9-C11-C12-C13 157°, 0.67
4: C1-N2-C3-C4 -76°; N2-C3-C4-C5 -91°; C1-N2-C9-O10 167°; N2-C9-C11-C12 -177°; C9-C11-C12-C13 -97°, 0.70
5: C1-N2-C3-C4 76°; N2-C3-C4-C5 91°; C1-N2-C9-O10 -167°; N2-C9-C11-C12 175°; C9-C11-C12-C13 -97°, 0.71

**COc1cc2cscc2cc1/C=N/[C@@H]1CCCc2cccnc21**

1: C1-O2-C3-C4 1°; C10-C11-C12-N13 4°; C12-N13-C14-C15 -139°, 0.00
2: C1-O2-C3-C4 1°; C10-C11-C12-N13 12°; C12-N13-C14-C15 -133°, 1.22
3: C1-O2-C3-C4 2°; C10-C11-C12-N13 2°; C12-N13-C14-C15 -135°, 1.28
4: C1-O2-C3-C4 0°; C10-C11-C12-N13 176°; C12-N13-C14-C15 -138°, 3.43
5: C1-O2-C3-C4 104°; C10-C11-C12-N13 -21°; C12-N13-C14-C15 -140°, 3.60

**CC(C)(C)[C@@H]1C[C@@H]2CC[C@H]3SCO[C@@]23C1**

1: C1-C2-C5-C6 -178°, 0.00
2: C1-C2-C5-C6 -173°, 0.06

**C=C[C@@]1([C@@H](CO)B(O)O)OCO[C@@]1(CO)OC(F)(F)F**

1: C1-C2-C3-C4 -109°; C2-C3-C4-C5 -44°; C3-C4-C5-O6 -159°; C4-C5-O6-H27 -177°; C3-C4-B7-O8 16°; hydrogen bond O8-H···O10 1.87 Å; hydrogen bond O9-H···O6 1.95 Å, 0.00
2: C1-C2-C3-C4 -119°; C2-C3-C4-C5 57°; C3-C4-C5-O6 -164°; C4-C5-O6-H27 107°; C3-C4-B7-O8 -27°; hydrogen bond O9-H···O6 2.16 Å, 3.16
3: C1-C2-C3-C4 -121°; C2-C3-C4-C5 60°; C3-C4-C5-O6 179°; C4-C5-O6-H27 -170°; C3-C4-B7-O8 111°, 3.40
4: C1-C2-C3-C4 108°; C2-C3-C4-C5 -44°; C3-C4-C5-O6 -177°; C4-C5-O6-H27 -87°; C3-C4-B7-O8 -86°, 4.76
5: C1-C2-C3-C4 106°; C2-C3-C4-C5 -41°; C3-C4-C5-O6 -170°; C4-C5-O6-H27 -172°; C3-C4-B7-O8 103°, 4.77